# Calculated bond lengths and angles (gas phase, atoms numbered as in the SMILES, hydrogens last)

## CC#C/C=C/C(C=O)C=O

bond	length (Å)
C1-C2	1.458
C2#C3	1.209
C3-C4	1.423
C4=C5	1.342
C5-C6	1.505
C6-C7	1.520
C7=O8	1.204
C6-C9	1.512
C9=O10	1.206

angle	value (degrees)
C1-C2-C3	179.9
C2-C3-C4	178.1
C3-C4-C5	123.6
C4-C5-C6	123.0
C5-C6-C7	109.3
C5-C6-C9	110.6
C7-C6-C9	111.0
C6-C7-O8	123.2
C6-C9-O10	124.0

## CC#C/C=C\[C@H](C=O)[Si](C)(C)C

bond	length (Å)
C1-C2	1.459
C2#C3	1.210
C3-C4	1.425
C4=C5	1.344
C5-C6	1.487
C6-C7	1.492
C7=O8	1.211
C6-Si9	1.923
Si9-C10	1.861
Si9-C11	1.868
Si9-C12	1.861

angle	value (degrees)
C1-C2-C3	179.6
C2-C3-C4	179.5
C3-C4-C5	123.7
C4-C5-C6	124.7
C5-C6-C7	113.5
C5-C6-Si9	109.3
C7-C6-Si9	106.7
C6-C7-O8	124.8
C6-Si9-C10	107.7
C6-Si9-C11	108.4
C6-Si9-C12	108.5
C10-Si9-C11	110.4
C10-Si9-C12	111.5
C11-Si9-C12	110.2